**Calculated bond dissociation enthalpies (isolated molecules, 298.15 K, ±1.8 kJ/mol)**

C=CC(C)C=O:

| bond | radicals formed | bond dissociation enthalpy (kJ/mol) |
| --- | --- | --- |
| C-C | [CH]=C (vinyl radical) + C[CH]C=O | 374.1 |
| C-C | C=C[CH]C=O + [CH3] (methyl radical) | 291.4 |
| C-C | C=C[CH]C + [CH]=O (formyl radical) | 282.5 |
| C-H | [CH]=CC(C)C=O + [H] (hydrogen atom) | 465.4 |
| C-H | C=[C]C(C)C=O + [H] (hydrogen atom) | 453.9 |
| C-H | C=C[C](C)C=O + [H] (hydrogen atom) | 318.0 |
| C-H | [CH2]C(C=C)C=O + [H] (hydrogen atom) | 427.5 |
| C-H | C=CC(C)[C]=O + [H] (hydrogen atom) | 374.9 |

C=CC(C=O)CC#N:

| bond | radicals formed | bond dissociation enthalpy (kJ/mol) |
| --- | --- | --- |
| C-C | [CH]=C (vinyl radical) + N#CC[CH]C=O | 385.5 |
| C-C | C=C[CH]CC#N + [CH]=O (formyl radical) | 287.5 |
| C-C | C=C[CH]C=O + [CH2]C#N | 260.4 |
| C-C | [CH2]C(C=C)C=O + [C]#N | 505.1 |
| C-H | [CH]=CC(C=O)CC#N + [H] (hydrogen atom) | 467.1 |
| C-H | C=[C]C(C=O)CC#N + [H] (hydrogen atom) | 457.9 |
| C-H | C=C[C](C=O)CC#N + [H] (hydrogen atom) | 327.2 |
| C-H | C=CC([C]=O)CC#N + [H] (hydrogen atom) | 380.5 |
| C-H | C=CC([CH]C#N)C=O + [H] (hydrogen atom) | 392.9 |